Acidities (calculated, isolated molecules, 298.15 K, ±2 kJ/mol)

CSc1cccc(CCC=O)c1

ion formed,atom,deprotonation enthalpy (kJ/mol)
CSc1cccc(C[CH-]C=O)c1,C,1482.5

Cc1ccc(N2C(=O)CC(=O)NC2=O)cc1

ion formed,atom,deprotonation enthalpy (kJ/mol)
Cc1ccc(-n2c(=O)[cH-]c(=O)[nH]c2=O)cc1,C,1360.6
Cc1ccc(N2C(=O)CC(=O)[N-]C2=O)cc1,N,1396.9

C=CONC1C(O)CCCC1C#N

ion formed,atom,deprotonation enthalpy (kJ/mol)
C=CONC1C([O-])CCCC1C#N,O,1482.4
C=CO[N-]C1C(O)CCCC1C#N,N,1492.7
C=CONC1[C-](C#N)CCCC1O,C,1505.5

C#CC=CC[N+](=O)[O-]

ion formed,atom,deprotonation enthalpy (kJ/mol)
C#CC=C[CH-][N+](=O)[O-],C,1399.2
[C-]#CC=CC[N+](=O)[O-],C,1516.2

CC(=O)CPCOC(F)(F)F

ion formed,atom,deprotonation enthalpy (kJ/mol)
CC(=O)[CH-]PCOC(F)(F)F,C,1445.1
[CH2-]C(=O)CPCOC(F)(F)F,C,1489.7

CS(=O)(=O)COC(=O)C(N)O

ion formed,atom,deprotonation enthalpy (kJ/mol)
CS(=O)(=O)COC(=O)C(N)[O-],O,1457.5
[CH2-]S(=O)(=O)COC(=O)C(N)O,C,1477.8
CS(=O)(=O)COC(=O)[C-](N)O,C,1490.1
CS(=O)(=O)[CH-]OC(=O)C(N)O,C,1497.2
CS(=O)(=O)COC(=O)C([NH-])O,N,1504.2

O=[N+]([O-])c1ccc(-c2ncccc2B(O)O)cc1

ion formed,atom,deprotonation enthalpy (kJ/mol)
O=[N+]([O-])c1ccc(-c2ncccc2B([O-])O)cc1,O,1428.5